# Conformers of CC[C@@H]1NCO[C@H]2CC[C@@](C)(N)[C@@]12C(=O)Nc1nnc[nH]1 (calculated, gas phase, atoms numbered as in the SMILES, hydrogens last, ±0.4 kJ/mol)

conformer,shape,energy above the lowest (kJ/mol)
1,C1-C2-C3-N4 -69°; C9-C10-N12-H39 -58°; C10-C13-C14-O15 33°; C13-C14-N16-C17 -175°; C14-N16-C17-N18 177°; C2 on C3 equatorial; C8 on C7 axial; C10 on C13 equatorial; C14 on C13 axial; hydrogen bond N16-H···O6 2.06 Å; hydrogen bond N21-H···O15 2.06 Å,0.0
2,C1-C2-C3-N4 -71°; C9-C10-N12-H39 -173°; C10-C13-C14-O15 31°; C13-C14-N16-C17 -174°; C14-N16-C17-N18 176°; C2 on C3 equatorial; C8 on C7 axial; C10 on C13 equatorial; C14 on C13 axial; hydrogen bond N16-H···O6 2.14 Å; hydrogen bond N21-H···O15 2.05 Å,12.1
3,C1-C2-C3-N4 -75°; C9-C10-N12-H39 -168°; C10-C13-C14-O15 -3°; C13-C14-N16-C17 -178°; C14-N16-C17-N18 175°; hydrogen bond N16-H···N4 1.96 Å; hydrogen bond N21-H···O15 2.06 Å,24.2
4,C1-C2-C3-N4 -52°; C9-C10-N12-H39 -76°; C10-C13-C14-O15 -122°; C13-C14-N16-C17 -178°; C14-N16-C17-N18 175°; hydrogen bond N16-H···N12 2.21 Å; hydrogen bond N21-H···O15 2.06 Å,24.9
5,C1-C2-C3-N4 35°; C9-C10-N12-H39 57°; C10-C13-C14-O15 34°; C13-C14-N16-C17 -175°; C14-N16-C17-N18 176°; C2 on C3 equatorial; C8 on C7 axial; C10 on C13 equatorial; C14 on C13 axial; hydrogen bond N16-H···O6 2.13 Å; hydrogen bond N21-H···O15 2.05 Å,25.8